Relaxed molecules: computed positions (Å); atoms in the order of the SMILES, hydrogens last

21
C8H12O
C 0.928 2.588 -0.265
C -0.263 1.649 -0.081
C -1.313 2.289 0.826
C 0.189 0.342 0.489
C 0.057 -0.848 -0.114
C 0.522 -2.077 0.500
C 0.445 -3.325 -0.010
C -0.137 -3.661 -1.309
O -0.186 -4.796 -1.735
H 1.672 2.156 -0.933
H 1.407 2.785 0.694
H 0.603 3.542 -0.680
H -0.714 1.455 -1.058
H -1.645 3.241 0.413
H -0.895 2.480 1.816
H -2.181 1.642 0.945
H 0.660 0.383 1.469
H -0.412 -0.889 -1.089
H 0.979 -1.961 1.476
H 0.832 -4.165 0.550
H -0.544 -2.831 -1.909

Bonds of each atom but hydrogen, with their lengths:
C1: C2 1.528, H10 1.089, H11 1.090, H12 1.090
C2: C1 1.528, C3 1.528, C4 1.496, H13 1.093
C3: C2 1.528, H14 1.090, H15 1.091, H16 1.089
C4: C2 1.496, C5 1.341, H17 1.088
C5: C4 1.341, C6 1.450, H18 1.083
C6: C5 1.450, C7 1.350, H19 1.084
C7: C6 1.350, C8 1.463, H20 1.081
C8: C7 1.463, O9 1.213, H21 1.102
O9: C8 1.213

Double bonds: C4=C5, C6=C7, C8=O9

SMILES: CC(C)/C=C/C=C\C=O

---

25
C8H10N2O5
C 1.418 -0.816 3.257
O 0.220 -0.862 2.466
C 0.161 0.044 1.498
O 1.034 0.836 1.241
C -1.154 -0.006 0.752
C -1.979 1.189 1.240
O -2.571 1.287 2.280
N -1.881 2.164 0.268
C -1.158 1.790 -0.855
O -0.809 2.520 -1.742
C -0.947 0.284 -0.744
N 0.272 -0.160 -1.337
C 0.262 -1.083 -2.346
C 1.595 -1.311 -3.008
O -0.752 -1.662 -2.684
H 2.288 -0.972 2.625
H 1.316 -1.615 3.981
H 1.497 0.148 3.751
H -1.675 -0.934 0.963
H -2.240 3.097 0.402
H -1.753 -0.193 -1.307
H 1.112 0.350 -1.132
H 2.430 -1.072 -2.353
H 1.657 -2.346 -3.327
H 1.653 -0.675 -3.890

Bonds of each atom but hydrogen, with their lengths:
C1: O2 1.436, H16 1.087, H17 1.083, H18 1.086
O2: C1 1.436, C3 1.327
C3: O2 1.327, O4 1.206, C5 1.513
O4: C3 1.206
C5: C3 1.513, C6 1.532, C11 1.538, H19 1.085
C6: C5 1.532, O7 1.201, N8 1.380
O7: C6 1.201
N8: C6 1.380, C9 1.387, H20 1.009
C9: N8 1.387, O10 1.201, C11 1.525
O10: C9 1.201
C11: C5 1.538, C9 1.525, N12 1.426, H21 1.093
N12: C11 1.426, C13 1.368, H22 1.004
C13: N12 1.368, C14 1.506, O15 1.216
C14: C13 1.506, H23 1.088, H24 1.085, H25 1.089
O15: C13 1.216

Double bonds: C3=O4, C6=O7, C9=O10, C13=O15

SMILES: COC(=O)[C@H]1C(=O)NC(=O)[C@H]1NC(C)=O